**Calculated bond dissociation enthalpies (isolated molecules, 298.15 K, ±3 kJ/mol)**

COC(=O)c1cccc(CCC(C)=O)c1:

bond: radicals formed | bond dissociation enthalpy (kJ/mol)
C-C: [CH2]c1cccc(C(=O)OC)c1 + [CH2]C(C)=O | 306
C-C: [CH2]Cc1cccc(C(=O)OC)c1 + C[C]=O (acetyl radical) | 355
C-C: COC(=O)c1cccc(CC[C]=O)c1 + [CH3] (methyl radical) | 356
C-O: [CH3] (methyl radical) + CC(=O)CCc1cccc(C([O])=O)c1 | 365
C-H: COC(=O)c1cccc([CH]CC(C)=O)c1 + [H] (hydrogen atom) | 372
C-H: COC(=O)c1cccc(C[CH]C(C)=O)c1 + [H] (hydrogen atom) | 386
C-H: [CH2]C(=O)CCc1cccc(C(=O)OC)c1 + [H] (hydrogen atom) | 403
C-H: [CH2]OC(=O)c1cccc(CCC(C)=O)c1 + [H] (hydrogen atom) | 415
C-O: C[O] (methoxy radical) + CC(=O)CCc1cccc([C]=O)c1 | 420
C-C: COC(=O)c1c[c]ccc1 + [CH2]CC(C)=O | 434
C-C: CO[C]=O + CC(=O)CCc1c[c]ccc1 | 452
C-H: COC(=O)c1cc[c]c(CCC(C)=O)c1 + [H] (hydrogen atom) | 472
C-H: COC(=O)c1c[c]cc(CCC(C)=O)c1 + [H] (hydrogen atom) | 472
C-H: COC(=O)c1[c]c(CCC(C)=O)ccc1 + [H] (hydrogen atom) | 474
C-H: COC(=O)c1[c]ccc(CCC(C)=O)c1 + [H] (hydrogen atom) | 476

COC(=O)c1cccc(CCC(N)=O)c1:

C-C: [CH2]c1cccc(C(=O)OC)c1 + [CH2]C(N)=O | 317
C-O: [CH3] (methyl radical) + NC(=O)CCc1cccc(C([O])=O)c1 | 365
C-C: [CH2]Cc1cccc(C(=O)OC)c1 + N[C]=O | 372
C-H: COC(=O)c1cccc([CH]CC(N)=O)c1 + [H] (hydrogen atom) | 372
C-H: COC(=O)c1cccc(C[CH]C(N)=O)c1 + [H] (hydrogen atom) | 396
C-N: COC(=O)c1cccc(CC[C]=O)c1 + [NH2] (amino radical) | 416
C-H: [CH2]OC(=O)c1cccc(CCC(N)=O)c1 + [H] (hydrogen atom) | 416
C-O: C[O] (methoxy radical) + NC(=O)CCc1cccc([C]=O)c1 | 420
C-C: COC(=O)c1c[c]ccc1 + [CH2]CC(N)=O | 437
C-C: CO[C]=O + NC(=O)CCc1c[c]ccc1 | 452
N-H: COC(=O)c1cccc(CCC([NH])=O)c1 + [H] (hydrogen atom) | 471
C-H: COC(=O)c1c[c]cc(CCC(N)=O)c1 + [H] (hydrogen atom) | 472
C-H: COC(=O)c1cc[c]c(CCC(N)=O)c1 + [H] (hydrogen atom) | 472
C-H: COC(=O)c1[c]c(CCC(N)=O)ccc1 + [H] (hydrogen atom) | 475
C-H: COC(=O)c1[c]ccc(CCC(N)=O)c1 + [H] (hydrogen atom) | 476

COC(=O)c1cccc(CCC2CC2)c1:

C-C: [CH2]c1cccc(C(=O)OC)c1 + [CH2]C1CC1 | 315
C-O: [CH3] (methyl radical) + [O]C(=O)c1cccc(CCC2CC2)c1 | 365
C-H: COC(=O)c1cccc([CH]CC2CC2)c1 + [H] (hydrogen atom) | 372
C-H: COC(=O)c1cccc(C[CH]C2CC2)c1 + [H] (hydrogen atom) | 407
C-H: [CH2]OC(=O)c1cccc(CCC2CC2)c1 + [H] (hydrogen atom) | 414
C-C: [CH2]Cc1cccc(C(=O)OC)c1 + [CH]1CC1 | 415
C-O: C[O] (methoxy radical) + O=[C]c1cccc(CCC2CC2)c1 | 420
C-C: COC(=O)c1c[c]ccc1 + [CH2]CC1CC1 | 433
C-H: COC(=O)c1cccc(CC[C]2CC2)c1 + [H] (hydrogen atom) | 444
C-C: CO[C]=O + [c]1cccc(CCC2CC2)c1 | 451
C-H: COC(=O)c1cccc(CCC2[CH]C2)c1 + [H] (hydrogen atom) | 455
C-H: COC(=O)c1cc[c]c(CCC2CC2)c1 + [H] (hydrogen atom) | 471
C-H: COC(=O)c1c[c]cc(CCC2CC2)c1 + [H] (hydrogen atom) | 472
C-H: COC(=O)c1[c]c(CCC2CC2)ccc1 + [H] (hydrogen atom) | 476
C-H: COC(=O)c1[c]ccc(CCC2CC2)c1 + [H] (hydrogen atom) | 476